Bond dissociation enthalpies (calculated, gas phase, 298.15 K, some bonds left out, from a machine-learned potential, ±0.5 kcal/mol):

**N#CC(N)(CCl)CCl**

bond: radicals formed, bond dissociation enthalpy (kcal/mol)
C-C: [C]#N + N[C](CCl)CCl, 103.7
C-N: N#C[C](CCl)CCl + [NH2] (amino radical), 78.2
C-C: N#C[C](N)CCl + [CH2]Cl, 69.8
C-Cl: [CH2]C(N)(C#N)CCl + [Cl] (chlorine atom), 83.7
N-H: N#CC([NH])(CCl)CCl + [H] (hydrogen atom), 104.6
C-H: N#CC(N)([CH]Cl)CCl + [H] (hydrogen atom), 99.7

**N#CC(N)(CCl)Oc1ccccc1**

C-N: N#C[C](CCl)Oc1ccccc1 + [NH2] (amino radical), 79.3
C-C: N#C[C](N)Oc1ccccc1 + [CH2]Cl, 75.1
C-Cl: [CH2]C(N)(C#N)Oc1ccccc1 + [Cl] (chlorine atom), 85.1
C-O: N#C[C](N)CCl + [O]c1ccccc1 (phenoxy radical), 50.8
C-O: N#CC(N)([O])CCl + [c]1ccccc1 (phenyl radical), 101.5
N-H: N#CC([NH])(CCl)Oc1ccccc1 + [H] (hydrogen atom), 106.3
C-H: N#CC(N)([CH]Cl)Oc1ccccc1 + [H] (hydrogen atom), 100.2
C-H: N#CC(N)(CCl)Oc1[c]cccc1 + [H] (hydrogen atom), 113.4
C-H: N#CC(N)(CCl)Oc1c[c]ccc1 + [H] (hydrogen atom), 112.9
C-H: N#CC(N)(CCl)Oc1cc[c]cc1 + [H] (hydrogen atom), 113.5